Geometry and vibrations of CCO[C@](CF)(C(C)=O)[C@]12CC[C@@]1(Oc1nnno1)NCSC2, C13H19FN4O4S (computed, gas phase, Å, at the energy minimum)

42
CCO[C@](CF)(C(C)=O)[C@]12CC[C@@]1(Oc1nnno1)NCSC2 C13H19FN4O4S
H -3.515 -2.771 0.167
H 2.257 -1.659 1.545
H -0.544 -2.437 0.979
O -2.615 -1.549 -1.856
C -1.325 0.907 -1.422
H -2.376 0.624 2.436
N 3.299 1.115 1.365
C 1.442 -0.380 -0.071
H 0.832 -0.676 1.994
C 0.151 -1.035 -0.665
C 1.325 -1.222 1.198
F -2.589 1.480 -1.285
H 3.567 -0.668 -2.625
C -3.146 -1.786 0.441
H -1.250 0.549 -2.442
H -0.561 -1.708 -2.616
C -1.636 2.430 1.545
C 0.344 -2.136 0.433
H -2.375 3.051 2.050
H -3.059 0.971 0.847
H 3.417 -0.670 -0.249
N 3.246 3.234 1.889
H 3.002 0.922 -2.075
H -1.447 2.859 0.564
S 1.232 -0.271 -3.102
H -0.582 1.675 -1.234
H 0.834 -3.013 0.017
O 2.092 2.935 1.080
C 0.376 -1.510 -2.102
H -0.713 2.457 2.122
C -1.179 -0.253 -0.442
H -2.579 -1.819 1.366
O 1.316 1.089 0.094
H -4.006 -1.134 0.598
C 2.230 1.646 0.828
H 0.964 -2.425 -2.096
O -1.153 0.126 0.918
C -2.351 -1.238 -0.716
N 3.883 2.170 2.016
C 2.759 -0.143 -2.120
C -2.150 1.011 1.442
N 2.582 -0.749 -0.815

Frequencies (harmonic, cm-1): 35, 46, 50, 62, 79, 93, 104, 116, 129, 140, 145, 166, 176, 188, 193, 217, 247, 260, 270, 300, 322, 332, 333, 340, 356, 375, 420, 432, 452, 486, 511, 532, 557, 563, 635, 647, 674, 677, 696, 707, 751, 773, 777, 787, 809, 812, 831, 862, 891, 898, 936, 956, 970, 976, 995, 1000, 1005, 1030, 1043, 1054, 1071, 1089, 1119, 1123, 1132, 1149, 1154, 1155, 1173, 1202, 1216, 1230, 1241, 1242, 1254, 1274, 1296, 1304, 1316, 1325, 1348, 1361, 1388, 1404, 1410, 1420, 1428, 1445, 1463, 1471, 1476, 1482, 1483, 1492, 1497, 1502, 1502, 1518, 1526, 1616, 1761, 3015, 3048, 3052, 3055, 3083, 3094, 3100, 3104, 3116, 3121, 3127, 3132, 3144, 3148, 3160, 3174, 3180, 3191, 3537
Zero-point energy: 872 kJ/mol
Entropy at 298.15 K (vibrations below 60 cm^-1 counted as 60): 646.9 J/(mol K)
Rotational constants (GHz): 0.361, 0.224, 0.180